Distorted molecules: computed positions (Å), relaxed positions (Å), forces (eV/Å, ±0.009) and work on the way back, half of force times distance (eV); atoms in the order of the SMILES, hydrogens last

# CC(=O)CCC(=O)C[C@@H](O)C(N)=O

Positions:
C1 0.029 -1.929 3.620
C2 -0.555 -1.614 2.287
O3 -1.626 -0.964 2.214
C4 0.144 -2.088 1.033
C5 -0.412 -1.470 -0.181
C6 -0.286 -0.034 -0.244
O7 0.550 0.532 0.459
C8 -1.157 0.788 -1.243
C9 -0.447 2.020 -1.747
O10 -0.191 2.949 -0.741
C11 0.809 1.587 -2.493
N12 1.822 2.556 -2.496
O13 0.865 0.534 -3.067
H14 0.317 -3.011 3.664
H15 -0.646 -1.671 4.403
H16 0.985 -1.394 3.737
H17 1.182 -1.873 1.175
H18 0.056 -3.162 1.021
H19 -1.510 -1.733 -0.312
H20 0.063 -1.900 -1.122
H21 -1.463 0.148 -2.041
H22 -2.032 1.049 -0.683
H23 -1.095 2.478 -2.478
H24 0.193 2.448 -0.009
H25 1.677 3.334 -1.893
H26 2.706 2.346 -2.907

Relaxed positions:
C1 0.039 -1.939 3.619
C2 -0.590 -1.606 2.294
O3 -1.625 -0.981 2.212
C4 0.140 -2.085 1.056
C5 -0.450 -1.492 -0.203
C6 -0.273 0.001 -0.263
O7 0.554 0.576 0.422
C8 -1.148 0.764 -1.226
C9 -0.448 2.007 -1.752
O10 -0.204 2.973 -0.749
C11 0.835 1.595 -2.483
N12 1.804 2.531 -2.471
O13 0.927 0.521 -3.052
H14 0.296 -2.997 3.667
H15 -0.634 -1.676 4.428
H16 0.968 -1.375 3.717
H17 1.195 -1.828 1.154
H18 0.084 -3.176 1.036
H19 -1.513 -1.718 -0.285
H20 0.032 -1.890 -1.100
H21 -1.440 0.118 -2.050
H22 -2.051 1.057 -0.684
H23 -1.085 2.491 -2.493
H24 0.200 2.482 -0.020
H25 1.699 3.334 -1.879
H26 2.688 2.315 -2.893

Forces:
C1 1.409 -1.106 -0.454
C2 -2.779 1.625 -0.165
O3 2.280 -1.379 0.013
C4 -0.095 -0.085 1.349
C5 -1.878 -2.201 -2.364
C6 0.728 2.482 -0.375
O7 -0.522 0.088 -0.371
C8 0.960 -1.061 1.297
C9 0.060 -0.592 0.021
O10 0.038 0.555 0.313
C11 1.354 2.046 0.180
N12 -1.769 -1.543 -0.067
O13 0.256 -0.910 -0.509
H14 -0.370 0.775 0.050
H15 -0.395 0.131 0.453
H16 -0.355 -0.005 -0.027
H17 0.790 0.167 -0.105
H18 -0.055 -0.512 -0.124
H19 1.181 0.270 0.255
H20 -0.383 0.598 0.980
H21 -0.116 -0.375 -0.601
H22 -0.625 0.368 0.307
H23 -0.148 0.402 -0.257
H24 0.051 -0.062 0.017
H25 0.196 0.361 0.232
H26 0.184 -0.037 -0.050

Work:
C1 0.013
C2 0.055
O3 0.013
C4 0.016
C5 0.086
C6 0.052
O7 0.008
C8 0.028
C9 0.004
O10 0.005
C11 0.027
N12 0.034
O13 0.010
H14 0.009
H15 0.003
H16 0.003
H17 0.010
H18 0.002
H19 0.004
H20 0.020
H21 0.007
H22 0.007
H23 0.004
H24 -0.001
H25 0.004
H26 -0.001

Sum of the work: 0.420 eV. Energy above the relaxed shape: 0.428 eV

# Nc1ccc(-c2cccc(/C=C\CF)c2)cc1

Positions:
N1 -0.671 5.054 1.237
C2 -0.686 3.700 1.121
C3 -1.530 2.861 1.850
C4 -1.558 1.498 1.600
C5 -0.749 0.922 0.617
C6 -0.781 -0.530 0.349
C7 -1.962 -1.265 0.484
C8 -1.974 -2.635 0.250
C9 -0.816 -3.290 -0.143
C10 0.370 -2.571 -0.322
C11 1.586 -3.273 -0.761
C12 2.493 -2.820 -1.638
C13 2.375 -1.540 -2.394
F14 3.082 -0.512 -1.754
C15 0.378 -1.202 -0.050
C16 0.094 1.770 -0.107
C17 0.125 3.134 0.135
H18 -0.986 5.356 2.253
H19 0.151 5.547 1.059
H20 -2.163 3.281 2.622
H21 -2.202 0.868 2.198
H22 -2.878 -0.761 0.763
H23 -2.895 -3.191 0.363
H24 -0.829 -4.356 -0.331
H25 1.738 -4.261 -0.340
H26 3.358 -3.434 -1.850
H27 1.339 -1.218 -2.470
H28 2.804 -1.635 -3.390
H29 1.311 -0.658 -0.113
H30 0.729 1.363 -0.883
H31 0.779 3.771 -0.447

Relaxed positions:
N1 -0.700 5.081 1.329
C2 -0.686 3.700 1.121
C3 -1.530 2.861 1.850
C4 -1.558 1.498 1.600
C5 -0.749 0.922 0.617
C6 -0.781 -0.530 0.349
C7 -1.962 -1.265 0.484
C8 -1.974 -2.635 0.250
C9 -0.816 -3.290 -0.143
C10 0.370 -2.571 -0.322
C11 1.586 -3.273 -0.761
C12 2.493 -2.820 -1.638
C13 2.375 -1.540 -2.394
F14 3.082 -0.512 -1.754
C15 0.378 -1.202 -0.050
C16 0.094 1.770 -0.107
C17 0.125 3.134 0.135
H18 -0.986 5.356 2.253
H19 0.151 5.547 1.059
H20 -2.163 3.281 2.622
H21 -2.202 0.868 2.198
H22 -2.878 -0.761 0.763
H23 -2.895 -3.191 0.363
H24 -0.829 -4.356 -0.331
H25 1.738 -4.261 -0.340
H26 3.358 -3.434 -1.850
H27 1.339 -1.218 -2.470
H28 2.804 -1.635 -3.390
H29 1.311 -0.658 -0.113
H30 0.729 1.363 -0.883
H31 0.779 3.771 -0.447

Forces:
N1 -2.855 1.923 4.448
C2 0.573 -1.340 -0.901
C3 -0.006 0.235 0.083
C4 0.069 -0.024 -0.065
C5 -0.027 -0.007 0.016
C6 -0.025 -0.006 -0.001
C7 0.013 0.023 0.006
C8 -0.043 -0.023 0.003
C9 0.028 -0.026 -0.016
C10 0.004 -0.038 0.000
C11 -0.007 0.002 -0.006
C12 -0.023 -0.008 0.007
C13 0.015 0.012 0.003
F14 -0.007 -0.007 0.000
C15 -0.007 0.049 0.004
C16 0.052 0.044 -0.011
C17 0.025 -0.516 -0.041
H18 0.681 -0.686 -2.913
H19 1.534 0.371 -0.624
H20 -0.011 0.012 0.011
H21 -0.006 0.000 0.009
H22 0.009 -0.006 0.000
H23 0.015 0.010 0.003
H24 0.002 0.018 0.005
H25 0.008 0.005 0.001
H26 0.009 -0.009 -0.002
H27 0.004 0.001 -0.004
H28 -0.005 0.002 0.005
H29 0.002 -0.009 -0.004
H30 0.000 -0.018 -0.006
H31 -0.019 0.009 -0.008

Work:
N1 0.272
C2 0.000
C3 0.000
C4 0.000
C5 0.000
C6 0.000
C7 0.000
C8 0.000
C9 0.000
C10 0.000
C11 0.000
C12 0.000
C13 0.000
F14 0.000
C15 0.000
C16 0.000
C17 0.000
H18 0.000
H19 0.000
H20 0.000
H21 0.000
H22 0.000
H23 0.000
H24 0.000
H25 0.000
H26 0.000
H27 0.000
H28 0.000
H29 0.000
H30 0.000
H31 0.000

Sum of the work: 0.272 eV. Energy above the relaxed shape: 0.293 eV